# Computed heats of reaction (gas phase, 298.15 K, ±3 kJ/mol)

{"reaction": "CC(=O)NC(C)C=CS(C)(=O)=O ⇌ C=C(C=CS(C)(=O)=O)NC(C)=O + [H][H]", "type": "reverse of the hydrogenation of the C=C bond", "reaction_enthalpy_kj_per_mol": 111.8}
{"reaction": "CC(=O)NC1(C=CS(C)(=O)=O)CC=CCC1 ⇌ C=C(C=CS(C)(=O)=O)NC(C)=O + C=CC=C", "type": "reverse of the Diels-Alder reaction with 1,3-butadiene", "reaction_enthalpy_kj_per_mol": 154.3}
{"reaction": "CC(=O)NC(C=CS(C)(=O)=O)CCl ⇌ C=C(C=CS(C)(=O)=O)NC(C)=O + Cl", "type": "reverse of the addition of hydrogen chloride to the C=C bond", "reaction_enthalpy_kj_per_mol": 40.6}
{"reaction": "C=C(NC(C)=O)C1CC=CCC1S(C)(=O)=O ⇌ C=C(C=CS(C)(=O)=O)NC(C)=O + C=CC=C", "type": "reverse of the Diels-Alder reaction with 1,3-butadiene", "reaction_enthalpy_kj_per_mol": 171.8}